**Conformers, calculated (gas phase, atoms numbered as in the SMILES, hydrogens last, ±0.1 kcal/mol)**

CN(c1ccncc1)[C@H]1CCC[C@H]1S(N)(=O)=O:

conformer,shape,relative energy (kcal/mol)
1,C1-N2-C3-C4 -176°; C1-N2-C9-C10 -43°; C12-C13-S14-N15 177°; C13-S14-N15-H33 135°,0.00
2,C1-N2-C3-C4 172°; C1-N2-C9-C10 -51°; C12-C13-S14-N15 179°; C13-S14-N15-H33 132°,0.49
3,C1-N2-C3-C4 12°; C1-N2-C9-C10 -37°; C12-C13-S14-N15 -63°; C13-S14-N15-H33 -115°,0.64
4,C1-N2-C3-C4 -172°; C1-N2-C9-C10 -37°; C12-C13-S14-N15 58°; C13-S14-N15-H33 95°,1.27
5,C1-N2-C3-C4 -171°; C1-N2-C9-C10 -42°; C12-C13-S14-N15 -64°; C13-S14-N15-H33 120°,1.53

CN(c1ccncc1)[C@H]1CCC[C@@H]1S(N)(=O)=O:

conformer,shape,relative energy (kcal/mol)
1,C1-N2-C3-C4 9°; C1-N2-C9-C10 -61°; C12-C13-S14-N15 172°; C13-S14-N15-H33 102°,0.00
2,C1-N2-C3-C4 -175°; C1-N2-C9-C10 -49°; C12-C13-S14-N15 174°; C13-S14-N15-H33 -69°,0.77
3,C1-N2-C3-C4 4°; C1-N2-C9-C10 -50°; C12-C13-S14-N15 69°; C13-S14-N15-H33 -121°,1.64
4,C1-N2-C3-C4 -171°; C1-N2-C9-C10 -46°; C12-C13-S14-N15 64°; C13-S14-N15-H33 -120°,2.54